Geometry (computed, gas phase, Å, at the energy minimum):

22
C8H8N2O4
C 2.738 1.119 -0.491
O -3.533 -0.901 0.704
C 1.621 1.864 -0.149
N -1.037 -0.615 0.164
C 1.346 -0.866 -0.407
N 1.749 3.321 -0.006
C -1.433 -1.913 0.088
H -4.452 -1.064 0.918
O 0.750 3.951 0.308
H -0.455 1.928 0.332
H 1.231 -1.931 -0.507
H 3.685 1.608 -0.651
C 0.239 -0.085 -0.064
H -2.942 -2.826 1.246
C 2.578 -0.254 -0.616
C -2.900 -2.134 0.404
H 3.427 -0.866 -0.880
H -3.344 -2.618 -0.467
C 0.379 1.296 0.067
O 2.848 3.814 -0.211
O -0.727 -2.860 -0.200
H -1.767 0.033 0.417

Structure: O=C(CO)Nc1cccc([N+](=O)[O-])c1

23
C9H8F3NOS
H 1.807 3.746 -1.927
C -0.895 -0.721 0.110
C -2.211 -2.763 0.637
F -3.307 -1.997 0.569
S -0.529 3.432 -2.465
F -2.196 -3.514 -0.474
N 0.260 1.271 -0.503
C 0.269 0.044 0.178
C 0.917 3.453 -1.378
C 1.275 -1.651 1.555
H -1.749 -0.360 -0.448
O 2.367 2.076 -0.110
C 1.365 -0.424 0.907
H 0.720 4.234 -0.643
H -0.585 1.506 -1.001
C 1.261 2.184 -0.605
H 2.262 0.168 0.960
F -2.370 -3.598 1.668
C 0.120 -2.420 1.492
H 0.001 2.651 -3.413
H 2.123 -2.007 2.121
H 0.057 -3.367 2.005
C -0.963 -1.941 0.765

Structure: O=C(CS)Nc1cccc(C(F)(F)F)c1

24
C9H11NO2S
C 1.955 -2.687 -0.404
S -3.052 3.498 -0.469
C 0.234 0.605 1.737
C 1.363 -1.519 0.344
H -0.005 -1.003 -1.237
H -0.207 1.433 2.278
N -1.247 1.101 -0.068
H 1.644 -2.646 -1.451
H -1.565 1.859 0.519
H 3.732 -1.941 -0.633
H -3.915 1.511 -1.376
O 3.368 -2.760 -0.291
H 1.598 0.108 3.306
C -2.969 2.031 -1.525
C 1.252 -0.141 2.313
C 1.820 -1.204 1.622
C -1.853 1.021 -1.279
H 1.587 -3.623 0.014
H 2.617 -1.788 2.062
H -2.919 2.315 -2.572
O -1.600 0.204 -2.145
C 0.346 -0.771 -0.244
C -0.222 0.294 0.456
H -1.964 4.103 -0.957

Structure: O=C(CS)Nc1cccc(CO)c1

20
C8H8ClNOS
N -0.382 0.732 -0.423
C -1.990 2.540 -0.750
C -0.286 -1.248 1.043
O -2.280 0.826 0.854
H -2.775 2.250 -1.448
S -0.764 3.426 -1.743
C -1.557 1.277 -0.013
H 0.101 1.251 -1.141
H -2.441 3.202 -0.017
H -1.228 -0.993 1.496
H -0.069 3.931 -0.717
H 1.892 -0.133 -1.321
H 2.184 -3.596 1.170
C 1.471 -0.758 -0.545
Cl 3.665 -2.277 -0.869
H 0.008 -3.010 2.211
C 0.420 -2.379 1.436
C 1.638 -2.717 0.862
C 0.247 -0.433 0.045
C 2.147 -1.891 -0.130

Structure: O=C(CS)Nc1cccc(Cl)c1